Vibrations, calculated (gas phase, harmonic)

**C1N[C@@H]2CC[C@@H]2C[C@H]1COc1nnns1, C9H14N4OS**

Vibrational wavenumbers, cm⁻¹: 33, 37, 47, 100, 167, 177, 237, 244, 290, 303, 337, 365, 406, 434, 503, 545, 553, 600, 634, 663, 674, 690, 757, 762, 770, 842, 866, 883, 921, 932, 940, 965, 972, 992, 1023, 1049, 1090, 1100, 1113, 1127, 1157, 1164, 1183, 1205, 1245, 1258, 1264, 1269, 1273, 1282, 1284, 1316, 1323, 1325, 1341, 1370, 1381, 1394, 1410, 1423, 1473, 1479, 1483, 1488, 1501, 1509, 1535, 2913, 2986, 3000, 3057, 3060, 3067, 3069, 3077, 3080, 3089, 3126, 3138, 3142, 3548
Zero-point energy: 149.9 kcal/mol
Entropy at 298.15 K (vibrations below 60 cm^-1 counted as 60): 475.5 J/(mol K)
Rotational constants (GHz): 1.273, 0.253, 0.246

**C1N[C@@H]2CC[C@H]2C[C@@H]1COc1nnns1, C9H14N4OS**

Vibrational wavenumbers, cm⁻¹: 18, 46, 52, 106, 153, 207, 256, 261, 304, 336, 364, 381, 402, 463, 515, 538, 551, 591, 603, 663, 678, 695, 763, 776, 814, 828, 867, 908, 922, 932, 938, 947, 979, 1002, 1023, 1043, 1073, 1100, 1115, 1143, 1152, 1175, 1194, 1200, 1221, 1234, 1255, 1265, 1269, 1281, 1292, 1302, 1324, 1334, 1351, 1368, 1386, 1415, 1426, 1445, 1459, 1487, 1490, 1496, 1507, 1515, 1537, 2910, 2958, 3034, 3043, 3065, 3069, 3072, 3077, 3088, 3092, 3130, 3141, 3169, 3506
Zero-point energy: 150.2 kcal/mol
Entropy at 298.15 K (vibrations below 60 cm^-1 counted as 60): 471.0 J/(mol K)
Rotational constants (GHz): 1.527, 0.249, 0.228

**C1N[C@@H]2CC[C@H]2C[C@H]1COc1nnns1, C9H14N4OS**

Vibrational wavenumbers, cm⁻¹: 29, 38, 56, 115, 155, 193, 214, 233, 285, 298, 359, 360, 401, 449, 481, 527, 540, 580, 597, 652, 663, 699, 782, 794, 816, 827, 881, 906, 913, 931, 934, 966, 994, 1024, 1038, 1057, 1078, 1102, 1140, 1158, 1164, 1171, 1190, 1197, 1228, 1235, 1253, 1263, 1270, 1275, 1283, 1306, 1324, 1328, 1347, 1364, 1386, 1416, 1424, 1444, 1464, 1490, 1495, 1503, 1507, 1514, 1528, 2911, 2925, 3018, 3032, 3042, 3058, 3068, 3072, 3075, 3100, 3114, 3131, 3141, 3509
Zero-point energy: 149.9 kcal/mol
Entropy at 298.15 K (vibrations below 60 cm^-1 counted as 60): 475.9 J/(mol K)
Rotational constants (GHz): 2.060, 0.195, 0.184

**NC/C(CO)=N/O, C3H8N2O2**

Vibrational wavenumbers, cm⁻¹: 99, 138, 220, 240, 286, 340, 376, 435, 485, 530, 648, 656, 786, 874, 958, 991, 1013, 1061, 1113, 1175, 1242, 1285, 1319, 1356, 1390, 1440, 1471, 1494, 1502, 1657, 1713, 3021, 3048, 3095, 3101, 3507, 3594, 3692, 3848
Zero-point energy: 78.9 kcal/mol
Entropy at 298.15 K (vibrations below 60 cm^-1 counted as 60): 357.1 J/(mol K)
Rotational constants (GHz): 3.790, 2.033, 1.444

**NC/C(CO)=N\O, C3H8N2O2**

Vibrational wavenumbers, cm⁻¹: 76, 132, 217, 231, 261, 300, 317, 348, 405, 463, 576, 680, 819, 879, 925, 1005, 1022, 1093, 1120, 1164, 1255, 1270, 1321, 1374, 1387, 1425, 1470, 1490, 1509, 1666, 1723, 3001, 3026, 3062, 3113, 3507, 3594, 3767, 3846
Zero-point energy: 78.4 kcal/mol
Entropy at 298.15 K (vibrations below 60 cm^-1 counted as 60): 366.4 J/(mol K)
Rotational constants (GHz): 3.793, 1.947, 1.405

**CS[SiH2]CCF, C3H9FSSi**

Vibrational wavenumbers, cm⁻¹: 31, 74, 88, 127, 147, 190, 267, 380, 510, 540, 677, 707, 721, 781, 849, 944, 964, 976, 994, 1037, 1082, 1207, 1230, 1323, 1358, 1416, 1468, 1487, 1492, 1527, 2239, 2258, 3036, 3053, 3058, 3083, 3115, 3144, 3155
Zero-point energy: 72.5 kcal/mol
Entropy at 298.15 K (vibrations below 60 cm^-1 counted as 60): 398.6 J/(mol K)
Rotational constants (GHz): 3.620, 1.084, 0.971